Heats of reaction, calculated (isolated molecules, 298.15 K, ±0.5 kcal/mol)

| reaction | type | reaction enthalpy (kcal/mol) | ΔG (kcal/mol) |
| --- | --- | --- | --- |
| [N-]=[N+]=NC(=O)C=CCN + hydrogen chloride, Cl = [N-]=[N+]=NC(=O)CC(Cl)CN | addition of hydrogen chloride to the C=C bond | -14.8 | -3.8 |
| [N-]=[N+]=NC(=O)C=CCN + methane, C = CC=CC(=O)N=[N+]=[N-] + methylamine, CN | exchange of groups with methane | 3.9 | 1.8 |
| [SiH3]C=CC1CC1 + 1,3-butadiene, C=CC=C = [SiH3]C1CC=CCC1C1CC1 | Diels-Alder reaction with 1,3-butadiene | -37.5 | -21.8 |
| [SiH3]C=CC1CC1 + hydrogen, [H][H] = CC(C)C=C[SiH3] | opening of the three-membered ring with hydrogen | -37.7 | -29.6 |
| C=C(C)C=N + hydrogen, [H][H] = CC(C)C=N | hydrogenation of the C=C bond | -24.9 | -16.6 |
| C=C(C)C=N + 1,3-butadiene, C=CC=C = CC1(C=N)CC=CCC1 | Diels-Alder reaction with 1,3-butadiene | -35.2 | -20.4 |
| C=CC=N + hydrogen chloride, Cl = N=CCCCl | addition of hydrogen chloride to the C=C bond | -11.3 | -1.4 |
| C=CC=N + hydrogen, [H][H] = CCC=N | hydrogenation of the C=C bond | -27.3 | -18.8 |